**Computed bond lengths and angles (isolated molecules, atoms numbered as in the SMILES, hydrogens last)**

Cc1cc(C)c(C(=O)O)c(NCN2CC[C@@H](C)[C@@H]([N+](=O)[O-])C2)c1:

{"bond": "C1-C2", "length_angstrom": 1.501}
{"bond": "C2:C3", "length_angstrom": 1.398}
{"bond": "C3:C4", "length_angstrom": 1.384}
{"bond": "C4-C5", "length_angstrom": 1.508}
{"bond": "C4:C6", "length_angstrom": 1.422}
{"bond": "C6-C7", "length_angstrom": 1.468}
{"bond": "C7=O8", "length_angstrom": 1.222}
{"bond": "C7-O9", "length_angstrom": 1.348}
{"bond": "C6:C10", "length_angstrom": 1.427}
{"bond": "C10-N11", "length_angstrom": 1.367}
{"bond": "N11-C12", "length_angstrom": 1.431}
{"bond": "C12-N13", "length_angstrom": 1.459}
{"bond": "N13-C14", "length_angstrom": 1.460}
{"bond": "C14-C15", "length_angstrom": 1.529}
{"bond": "C15-C16", "length_angstrom": 1.533}
{"bond": "C16-C17", "length_angstrom": 1.525}
{"bond": "C16-C18", "length_angstrom": 1.535}
{"bond": "C18-N19", "length_angstrom": 1.500}
{"bond": "N19=O20", "length_angstrom": 1.222}
{"bond": "N19-O21", "length_angstrom": 1.222}
{"bond": "C18-C22", "length_angstrom": 1.527}
{"bond": "C10:C23", "length_angstrom": 1.407}
{"bond": "C23:C2", "length_angstrom": 1.378}
{"bond": "C22-N13", "length_angstrom": 1.453}

{"angle": "C1-C2-C3", "value_degrees": 120.0}
{"angle": "C1-C2-C23", "value_degrees": 120.8}
{"angle": "C3-C2-C23", "value_degrees": 119.2}
{"angle": "C2-C3-C4", "value_degrees": 122.1}
{"angle": "C3-C4-C5", "value_degrees": 116.2}
{"angle": "C3-C4-C6", "value_degrees": 119.2}
{"angle": "C5-C4-C6", "value_degrees": 124.6}
{"angle": "C4-C6-C7", "value_degrees": 123.1}
{"angle": "C4-C6-C10", "value_degrees": 118.9}
{"angle": "C7-C6-C10", "value_degrees": 118.0}
{"angle": "C6-C7-O8", "value_degrees": 125.8}
{"angle": "C6-C7-O9", "value_degrees": 115.8}
{"angle": "O8-C7-O9", "value_degrees": 118.4}
{"angle": "C6-C10-N11", "value_degrees": 121.7}

Cc1cc(C)c(C(=O)O)c(NCN2CC[C@@H](C)[C@H]([N+](=O)[O-])C2)c1:

{"bond": "C1-C2", "length_angstrom": 1.501}
{"bond": "C2:C3", "length_angstrom": 1.398}
{"bond": "C3:C4", "length_angstrom": 1.385}
{"bond": "C4-C5", "length_angstrom": 1.507}
{"bond": "C4:C6", "length_angstrom": 1.420}
{"bond": "C6-C7", "length_angstrom": 1.467}
{"bond": "C7=O8", "length_angstrom": 1.222}
{"bond": "C7-O9", "length_angstrom": 1.347}
{"bond": "C6:C10", "length_angstrom": 1.428}
{"bond": "C10-N11", "length_angstrom": 1.357}
{"bond": "N11-C12", "length_angstrom": 1.450}
{"bond": "C12-N13", "length_angstrom": 1.438}
{"bond": "N13-C14", "length_angstrom": 1.459}
{"bond": "C14-C15", "length_angstrom": 1.519}
{"bond": "C15-C16", "length_angstrom": 1.527}
{"bond": "C16-C17", "length_angstrom": 1.521}
{"bond": "C16-C18", "length_angstrom": 1.523}
{"bond": "C18-N19", "length_angstrom": 1.499}
{"bond": "N19=O20", "length_angstrom": 1.222}
{"bond": "N19-O21", "length_angstrom": 1.222}
{"bond": "C18-C22", "length_angstrom": 1.523}
{"bond": "C10:C23", "length_angstrom": 1.409}
{"bond": "C23:C2", "length_angstrom": 1.379}
{"bond": "C22-N13", "length_angstrom": 1.454}

{"angle": "C1-C2-C3", "value_degrees": 120.0}
{"angle": "C1-C2-C23", "value_degrees": 120.8}
{"angle": "C3-C2-C23", "value_degrees": 119.2}
{"angle": "C2-C3-C4", "value_degrees": 122.0}
{"angle": "C3-C4-C5", "value_degrees": 116.4}
{"angle": "C3-C4-C6", "value_degrees": 119.3}
{"angle": "C5-C4-C6", "value_degrees": 124.3}
{"angle": "C4-C6-C7", "value_degrees": 123.2}
{"angle": "C4-C6-C10", "value_degrees": 119.1}
{"angle": "C7-C6-C10", "value_degrees": 117.7}
{"angle": "C6-C7-O8", "value_degrees": 125.6}
{"angle": "C6-C7-O9", "value_degrees": 115.7}
{"angle": "O8-C7-O9", "value_degrees": 118.6}
{"angle": "C6-C10-N11", "value_degrees": 121.7}

CC(=O)N[C@@]1(CO)CC[C@H](Oc2ccnnc2)CN1:

{"bond": "C1-C2", "length_angstrom": 1.508}
{"bond": "C2=O3", "length_angstrom": 1.226}
{"bond": "C2-N4", "length_angstrom": 1.352}
{"bond": "N4-C5", "length_angstrom": 1.465}
{"bond": "C5-C6", "length_angstrom": 1.546}
{"bond": "C6-O7", "length_angstrom": 1.400}
{"bond": "C5-C8", "length_angstrom": 1.528}
{"bond": "C8-C9", "length_angstrom": 1.523}
{"bond": "C9-C10", "length_angstrom": 1.513}
{"bond": "C10-O11", "length_angstrom": 1.429}
{"bond": "O11-C12", "length_angstrom": 1.347}
{"bond": "C12:C13", "length_angstrom": 1.379}
{"bond": "C13:C14", "length_angstrom": 1.397}
{"bond": "C14:N15", "length_angstrom": 1.325}
{"bond": "N15:N16", "length_angstrom": 1.339}
{"bond": "N16:C17", "length_angstrom": 1.321}
{"bond": "C10-C18", "length_angstrom": 1.520}
{"bond": "C18-N19", "length_angstrom": 1.461}
{"bond": "N19-C5", "length_angstrom": 1.467}
{"bond": "C17:C12", "length_angstrom": 1.404}

{"angle": "C1-C2-O3", "value_degrees": 120.6}
{"angle": "C1-C2-N4", "value_degrees": 115.5}
{"angle": "O3-C2-N4", "value_degrees": 123.9}
{"angle": "C2-N4-C5", "value_degrees": 127.1}
{"angle": "N4-C5-C6", "value_degrees": 111.4}
{"angle": "N4-C5-C8", "value_degrees": 110.0}
{"angle": "N4-C5-N19", "value_degrees": 102.6}
{"angle": "C6-C5-C8", "value_degrees": 112.3}
{"angle": "C6-C5-N19", "value_degrees": 111.2}
{"angle": "C8-C5-N19", "value_degrees": 108.9}
{"angle": "C5-C6-O7", "value_degrees": 115.4}
{"angle": "C5-C8-C9", "value_degrees": 112.0}
{"angle": "C8-C9-C10", "value_degrees": 108.9}
{"angle": "C9-C10-O11", "value_degrees": 107.6}

O=C(O)c1nnn[nH]1:

{"bond": "O1=C2", "length_angstrom": 1.198}
{"bond": "C2-O3", "length_angstrom": 1.331}
{"bond": "C2-C4", "length_angstrom": 1.482}
{"bond": "C4:N5", "length_angstrom": 1.311}
{"bond": "N5:N6", "length_angstrom": 1.357}
{"bond": "N6:N7", "length_angstrom": 1.293}
{"bond": "N7:N8", "length_angstrom": 1.338}
{"bond": "N8:C4", "length_angstrom": 1.335}

{"angle": "O1-C2-O3", "value_degrees": 124.1}
{"angle": "O1-C2-C4", "value_degrees": 122.0}
{"angle": "O3-C2-C4", "value_degrees": 113.9}
{"angle": "C2-C4-N5", "value_degrees": 126.1}
{"angle": "C2-C4-N8", "value_degrees": 125.1}
{"angle": "N5-C4-N8", "value_degrees": 108.7}
{"angle": "C4-N5-N6", "value_degrees": 105.7}
{"angle": "N5-N6-N7", "value_degrees": 110.6}
{"angle": "N6-N7-N8", "value_degrees": 106.5}
{"angle": "N7-N8-C4", "value_degrees": 108.5}

COCC(=O)Nc1cccc(O)c1:

{"bond": "C1-O2", "length_angstrom": 1.412}
{"bond": "O2-C3", "length_angstrom": 1.407}
{"bond": "C3-C4", "length_angstrom": 1.518}
{"bond": "C4=O5", "length_angstrom": 1.218}
{"bond": "C4-N6", "length_angstrom": 1.355}
{"bond": "N6-C7", "length_angstrom": 1.404}
{"bond": "C7:C8", "length_angstrom": 1.396}
{"bond": "C8:C9", "length_angstrom": 1.387}
{"bond": "C9:C10", "length_angstrom": 1.388}
{"bond": "C10:C11", "length_angstrom": 1.389}
{"bond": "C11-O12", "length_angstrom": 1.363}
{"bond": "C11:C13", "length_angstrom": 1.391}
{"bond": "C13:C7", "length_angstrom": 1.394}

{"angle": "C1-O2-C3", "value_degrees": 111.9}
{"angle": "O2-C3-C4", "value_degrees": 111.3}
{"angle": "C3-C4-O5", "value_degrees": 119.6}
{"angle": "C3-C4-N6", "value_degrees": 114.1}
{"angle": "O5-C4-N6", "value_degrees": 126.3}
{"angle": "C4-N6-C7", "value_degrees": 128.5}
{"angle": "N6-C7-C8", "value_degrees": 117.3}
{"angle": "N6-C7-C13", "value_degrees": 122.5}
{"angle": "C8-C7-C13", "value_degrees": 120.2}
{"angle": "C7-C8-C9", "value_degrees": 119.6}
{"angle": "C8-C9-C10", "value_degrees": 121.0}
{"angle": "C9-C10-C11", "value_degrees": 118.7}
{"angle": "C10-C11-O12", "value_degrees": 117.3}
{"angle": "C10-C11-C13", "value_degrees": 121.5}

CC(C)C[C@@](N)(O)Cl:

{"bond": "C1-C2", "length_angstrom": 1.523}
{"bond": "C2-C3", "length_angstrom": 1.525}
{"bond": "C2-C4", "length_angstrom": 1.531}
{"bond": "C4-C5", "length_angstrom": 1.522}
{"bond": "C5-N6", "length_angstrom": 1.400}
{"bond": "C5-O7", "length_angstrom": 1.379}
{"bond": "C5-Cl8", "length_angstrom": 1.909}

{"angle": "C1-C2-C3", "value_degrees": 110.2}
{"angle": "C1-C2-C4", "value_degrees": 113.5}
{"angle": "C3-C2-C4", "value_degrees": 108.3}
{"angle": "C2-C4-C5", "value_degrees": 115.7}
{"angle": "C4-C5-N6", "value_degrees": 113.0}
{"angle": "C4-C5-O7", "value_degrees": 115.6}
{"angle": "C4-C5-Cl8", "value_degrees": 104.1}
{"angle": "N6-C5-O7", "value_degrees": 106.8}
{"angle": "N6-C5-Cl8", "value_degrees": 111.5}
{"angle": "O7-C5-Cl8", "value_degrees": 105.6}